Calculated positions (Å) and forces (eV/Å, ±0.009), one bond to hydrogen stretched or pressed. Atoms in the order of the SMILES, hydrogens last

molecule                     bond     relaxed length (Å)  length (Å)  force on H, away from its neighbour (eV/Å)  energy above the relaxed shape (eV)
c1csc([C@H]2CS2)c1           C6–H13   1.081               0.994       3.863                                       0.153
N#CCC/C=C/c1ccc(N)cc1        N11–H23  1.006               0.885       8.234                                       0.436
C=C(C)CC=C=CP(C)C            C3–H13   1.088               1.001       3.709                                       0.147
NC(=O)[C@H]1C[C@H]1CCl       C7–H16   1.085               0.956       6.486                                       0.371
CN(C)C/C(O)=C\c1ccc(C#N)cc1  C4–H22   1.092               1.311       -3.807                                      0.513
CSC#CCN                      C1–H9    1.087               1.304       -4.023                                      0.533

# c1csc([C@H]2CS2)c1

14
positions, forces
C -1.143 1.792 0.720 0.006 -0.006 0.002
C -1.051 1.228 1.959 -0.012 0.021 0.024
S -0.023 -0.141 1.952 0.005 -0.005 0.003
C 0.302 0.030 0.268 0.009 0.008 0.000
C 1.163 -0.964 -0.411 -0.029 0.042 0.000
C 0.567 -1.917 -1.386 -1.419 3.467 0.098
S 1.635 -0.662 -2.134 0.024 0.021 -0.010
C -0.363 1.106 -0.251 0.012 -0.004 -0.029
H -1.731 2.671 0.510 -0.010 0.004 0.002
H -1.518 1.548 2.875 0.001 -0.011 -0.017
H 1.972 -1.355 0.192 -0.002 -0.008 -0.004
H -0.488 -1.803 -1.594 0.008 0.065 0.018
H 0.920 -2.846 -1.410 1.409 -3.596 -0.107
H -0.275 1.393 -1.288 -0.003 -0.001 0.018

# N#CCC/C=C/c1ccc(N)cc1

25
positions, forces
N 0.849 0.006 4.854 0.020 -0.031 -0.029
C 1.323 -0.763 4.132 -0.019 0.032 0.036
C 1.931 -1.702 3.188 -0.023 -0.020 -0.008
C 2.430 -0.988 1.923 0.008 0.015 -0.016
C 1.327 -0.293 1.189 -0.013 0.000 -0.017
C 0.961 -0.603 -0.060 0.020 -0.016 0.037
C -0.116 0.013 -0.837 -0.022 0.010 -0.038
C -1.055 0.891 -0.282 0.018 0.000 0.002
C -2.052 1.458 -1.056 0.009 0.001 0.010
C -2.149 1.171 -2.421 -0.044 -0.046 0.110
N -3.190 1.698 -3.184 -1.408 -0.181 7.898
C -1.226 0.289 -2.984 -0.013 0.026 0.023
C -0.232 -0.277 -2.198 -0.003 0.010 0.002
H 1.185 -2.452 2.926 0.021 0.018 0.006
H 2.753 -2.208 3.693 0.000 -0.003 0.001
H 2.898 -1.729 1.275 0.001 0.004 0.006
H 3.200 -0.270 2.214 -0.007 -0.010 0.000
H 0.812 0.494 1.731 0.003 -0.005 -0.002
H 1.516 -1.384 -0.575 -0.005 0.009 -0.002
H -1.017 1.129 0.772 -0.001 -0.001 0.001
H -2.772 2.125 -0.601 0.000 -0.004 -0.002
H -3.560 2.568 -2.838 -0.024 -0.089 0.091
H -3.022 1.741 -4.052 1.485 0.292 -8.095
H -1.291 0.044 -4.035 -0.002 -0.015 -0.018
H 0.476 -0.959 -2.653 0.000 0.003 0.001

# C=C(C)CC=C=CP(C)C

25
positions, forces
C -2.501 -0.132 0.198 0.013 -0.016 0.019
C -1.890 -0.940 1.066 0.053 0.020 0.018
C -2.429 -2.297 1.406 2.970 0.641 1.772
C -0.604 -0.580 1.766 0.010 0.013 0.019
C -0.133 0.830 1.550 0.029 0.000 -0.004
C 0.984 1.134 0.938 -0.055 -0.017 0.026
C 2.078 1.432 0.285 0.030 0.008 -0.003
P 2.146 1.788 -1.500 0.009 0.000 -0.021
C 0.467 1.268 -2.010 -0.005 0.001 -0.003
C 3.102 0.313 -2.046 -0.012 0.006 0.020
H -3.419 -0.433 -0.287 -0.010 0.002 -0.006
H -2.098 0.840 -0.050 -0.007 -0.004 -0.005
H -3.274 -2.492 0.906 -3.130 -0.707 -1.861
H -2.632 -2.374 2.476 0.058 0.012 0.016
H -1.697 -3.072 1.166 0.038 0.031 0.043
H 0.176 -1.277 1.450 0.000 0.001 -0.001
H -0.744 -0.753 2.839 0.003 0.007 -0.018
H -0.757 1.631 1.931 -0.005 0.005 -0.003
H 3.010 1.540 0.831 0.003 0.001 -0.001
H 0.193 0.296 -1.600 0.001 -0.007 0.003
H -0.264 2.006 -1.683 0.003 -0.003 0.002
H 0.440 1.223 -3.099 -0.001 0.009 -0.001
H 4.110 0.363 -1.637 0.000 -0.002 -0.003
H 2.630 -0.615 -1.721 0.003 0.003 -0.004
H 3.179 0.320 -3.132 -0.001 -0.002 -0.006

# NC(=O)[C@H]1C[C@H]1CCl

16
positions, forces
N -2.381 0.582 0.419 -0.006 0.024 0.006
C -1.125 0.785 -0.066 0.010 -0.025 0.007
O -0.592 1.880 -0.054 0.005 0.021 -0.006
C -0.470 -0.430 -0.632 0.005 -0.029 -0.022
C 0.742 -0.224 -1.497 0.002 0.001 -0.015
C 0.911 -0.803 -0.131 -0.086 0.042 0.011
C 1.573 -0.002 0.942 -6.151 1.227 -0.325
Cl 0.910 -0.445 2.550 -0.026 -0.009 0.054
H -2.685 -0.348 0.634 -0.006 -0.014 0.000
H -2.779 1.336 0.951 -0.002 -0.006 -0.001
H -1.124 -1.257 -0.867 -0.001 0.010 0.002
H 0.870 -0.870 -2.351 -0.003 -0.005 -0.003
H 1.028 0.809 -1.629 0.002 0.012 -0.003
H 1.088 -1.868 -0.069 0.003 -0.003 0.000
H 1.397 1.060 0.815 -0.100 0.012 -0.014
H 2.511 -0.182 0.979 6.356 -1.259 0.308

# CN(C)C/C(O)=C\c1ccc(C#N)cc1

29
positions, forces
C 1.908 1.411 2.953 -0.008 -0.021 0.082
N 1.874 0.244 2.087 0.090 0.270 -0.183
C 1.147 -0.847 2.725 -0.041 -0.010 -0.025
C 1.278 0.564 0.792 1.229 2.713 -0.960
C 1.676 -0.496 -0.204 0.120 0.247 0.092
O 2.918 -0.991 0.016 -0.011 -0.014 0.003
C 0.943 -0.977 -1.219 -0.042 -0.041 -0.040
C -0.398 -0.544 -1.606 -0.019 -0.010 -0.009
C -1.302 -1.498 -2.096 0.014 -0.003 0.008
C -2.590 -1.150 -2.462 0.001 -0.031 -0.013
C -3.006 0.179 -2.357 -0.018 0.022 0.004
C -4.341 0.546 -2.727 -0.012 0.006 0.000
N -5.422 0.842 -3.021 0.023 -0.004 0.002
C -2.113 1.150 -1.902 -0.005 -0.042 -0.012
C -0.824 0.789 -1.541 0.013 0.018 0.003
H 2.378 1.143 3.897 -0.006 -0.004 0.006
H 2.494 2.200 2.485 -0.002 -0.003 -0.016
H 0.902 1.798 3.165 0.011 0.003 -0.008
H 1.121 -1.709 2.061 0.003 -0.020 -0.007
H 0.114 -0.560 2.964 0.001 -0.002 0.005
H 1.654 -1.130 3.645 -0.008 0.018 -0.019
H 1.760 1.721 0.406 -1.399 -3.359 1.120
H 0.187 0.653 0.849 0.073 0.196 -0.054
H 3.164 -0.663 0.900 0.005 0.007 -0.023
H 1.377 -1.796 -1.782 -0.014 0.017 0.029
H -0.985 -2.529 -2.175 -0.003 0.008 -0.001
H -3.278 -1.900 -2.827 0.007 0.017 0.005
H -2.428 2.182 -1.850 -0.005 0.021 0.002
H -0.130 1.559 -1.238 0.007 0.001 0.013

# CSC#CCN

13
positions, forces
C -1.291 -2.793 -0.330 0.007 -3.441 -0.506
S 0.454 -2.319 -0.334 -0.005 -0.157 -0.021
C 0.301 -0.656 -0.103 -0.043 -0.058 -0.009
C 0.230 0.542 0.061 -0.010 0.046 0.011
C 0.211 1.999 0.261 -0.014 0.030 -0.005
N 1.532 2.621 0.303 0.015 -0.021 0.026
H -1.817 -2.298 -1.141 -0.005 -0.187 -0.049
H -1.745 -2.548 0.625 -0.013 -0.188 0.014
H -1.316 -4.084 -0.512 0.066 3.983 0.562
H -0.361 2.469 -0.540 0.004 -0.013 0.012
H -0.305 2.232 1.192 0.009 -0.006 -0.017
H 2.027 2.420 -0.556 -0.005 0.000 -0.005
H 2.077 2.201 1.045 -0.008 0.013 -0.013